Reaction enthalpies from bond strengths (calculated, isolated molecules, 298.15 K, bond dissociation enthalpies in kJ/mol, ±2 kJ/mol)

CC1CC2CCCC12 + CCl (chloromethane) → C (methane) + CC1CC2CCCC12Cl: ΔH -40 kJ/mol
  broken: H-C in CC1CC2CCCC12 427, C-Cl in CCl (chloromethane) 350
  formed: H-C in C (methane) 438, C-Cl in CC1CC2CCCC12Cl 379